Bonds broken and formed, computed (gas phase, 298.15 K, bond dissociation enthalpies in kcal/mol, ±0.5 kcal/mol)

CCC(C)(C)S(C)=O + [H][H] → C + CCC(C)S(C)=O; broken C-C in CCC(C)(C)S(C)=O 85.6, H-H in [H][H] 104.1; formed C-H in C 104.7, C-H in CCC(C)S(C)=O 95.5; ΔH 189.7 - 200.2 = -10.5 kcal/mol

CCC(C)(C)c1ccc([N+](=O)[O-])cc1 + F → O=[N+]([O-])c1ccc(F)cc1 + CCC(C)C; broken C-C in CCC(C)(C)c1ccc([N+](=O)[O-])cc1 100.1, F-H in F 136.3; formed C-F in O=[N+]([O-])c1ccc(F)cc1 126.6, C-H in CCC(C)C 96.9; ΔH 236.4 - 223.5 = 12.9 kcal/mol

C#CC(C)(C)CC(C)=O + Cl → C#CCl + CC(=O)CC(C)C; broken C-C in C#CC(C)(C)CC(C)=O 120.5, Cl-H in Cl 103.0; formed C-Cl in C#CCl 109.6, C-H in CC(=O)CC(C)C 96.7; ΔH 223.5 - 206.3 = 17.2 kcal/mol

C#CC(C)(C)CC(C)C + C → C#CC(C)(C)CC + CCC; broken C-C in C#CC(C)(C)CC(C)C 87.1, C-H in C 104.7; formed C-C in C#CC(C)(C)CC 90.9, C-H in CCC 98.4; ΔH 191.8 - 189.3 = 2.5 kcal/mol

C#CC(C)(C)CCc1ccccc1 + Br → CBr + C#CC(C)CCc1ccccc1; broken C-C in C#CC(C)(C)CCc1ccccc1 76.1, Br-H in Br 87.2; formed C-Br in CBr 70.2, C-H in C#CC(C)CCc1ccccc1 87.0; ΔH 163.3 - 157.2 = 6.1 kcal/mol